Relaxed molecules: calculated positions (Å); atoms in the order of the SMILES, hydrogens last

# C=CO[C@@H](/C=C/S)C(C)=O

atom x y z
C1 1.931 -2.036 -0.154
C2 0.803 -1.976 0.554
O3 -0.219 -1.089 0.421
C4 -0.092 -0.151 -0.628
C5 -1.401 0.556 -0.819
C6 -2.453 0.387 -0.018
S7 -4.006 1.178 -0.149
C8 0.965 0.921 -0.330
C9 1.180 1.286 1.111
O10 1.532 1.460 -1.251
H11 2.636 -2.816 0.084
H12 2.181 -1.354 -0.952
H13 0.587 -2.671 1.351
H14 0.201 -0.651 -1.555
H15 -1.428 1.245 -1.654
H16 -2.404 -0.308 0.809
H17 -3.710 1.937 -1.210
H18 1.771 2.195 1.167
H19 1.705 0.473 1.611
H20 0.222 1.417 1.613

# C[Si](C)(C)/C=N\OC(=O)Cc1ccc(F)cc1

atom x y z
C1 -0.574 1.444 0.959
Si2 -0.591 0.038 2.178
C3 1.042 -0.858 2.221
C4 -1.032 0.653 3.883
C5 -1.983 -1.166 1.711
N6 -2.107 -1.872 0.652
O7 -0.944 -1.674 -0.166
C8 -1.110 -2.127 -1.441
O9 -2.122 -2.572 -1.891
C10 0.190 -1.951 -2.195
C11 0.634 -0.510 -2.235
C12 1.825 -0.106 -1.639
C13 2.223 1.228 -1.661
C14 1.404 2.148 -2.285
F15 1.774 3.438 -2.307
C16 0.212 1.784 -2.890
C17 -0.165 0.449 -2.861
H18 -0.381 1.088 -0.052
H19 0.205 2.162 1.222
H20 -1.529 1.973 0.960
H21 1.825 -0.193 2.592
H22 1.002 -1.727 2.880
H23 1.323 -1.199 1.225
H24 -1.072 -0.164 4.604
H25 -2.003 1.152 3.885
H26 -0.291 1.372 4.237
H27 -2.838 -1.315 2.366
H28 0.022 -2.338 -3.197
H29 0.954 -2.560 -1.711
H30 2.454 -0.837 -1.149
H31 3.144 1.553 -1.202
H32 -0.397 2.537 -3.368
H33 -1.095 0.148 -3.326

# CC(=O)NC[C@@H](CC=O)C(=O)O

atom x y z
C1 0.722 -2.424 1.960
C2 -0.060 -1.740 0.868
O3 -1.279 -1.658 0.901
N4 0.675 -1.208 -0.139
C5 0.063 -0.533 -1.263
C6 -0.064 0.975 -1.063
C7 -0.937 1.327 0.139
C8 -2.373 0.916 -0.073
O9 -2.854 0.733 -1.164
C10 1.301 1.603 -0.950
O11 2.352 1.009 -0.984
O12 1.238 2.941 -0.816
H13 0.645 -1.830 2.869
H14 0.265 -3.391 2.156
H15 1.772 -2.561 1.712
H16 1.677 -1.206 -0.077
H17 0.662 -0.735 -2.148
H18 -0.927 -0.956 -1.406
H19 -0.540 1.397 -1.952
H20 -0.936 2.406 0.310
H21 -0.566 0.859 1.051
H22 -2.983 0.822 0.837
H23 2.150 3.255 -0.766

# O=P(O)(O)O[C@@H](CO)CCl

atom x y z
O1 -1.300 0.777 1.868
P2 -1.125 1.392 0.561
O3 -0.967 2.951 0.589
O4 -2.284 1.212 -0.493
O5 0.190 0.890 -0.185
C6 0.753 -0.379 0.178
C7 -0.054 -1.501 -0.452
O8 -1.431 -1.418 -0.111
C9 2.182 -0.327 -0.321
Cl10 3.078 -1.778 0.184
H11 -1.151 3.371 -0.256
H12 -2.382 0.264 -0.671
H13 0.739 -0.468 1.266
H14 0.366 -2.462 -0.155
H15 -0.008 -1.418 -1.538
H16 -1.509 -1.365 0.850
H17 2.213 -0.278 -1.407
H18 2.688 0.536 0.097

# CN(C)[C@@H]1C(=O)N[C@H]1S

atom x y z
C1 -0.978 -1.703 0.239
N2 0.279 -0.970 0.180
C3 1.195 -1.617 -0.752
C4 0.032 0.389 -0.220
C5 1.242 1.343 -0.117
O6 2.346 1.396 -0.589
N7 0.569 2.145 0.764
C8 -0.608 1.296 0.867
S9 -2.205 2.068 0.562
H10 -1.666 -1.217 0.930
H11 -0.788 -2.714 0.593
H12 -1.465 -1.761 -0.746
H13 0.765 -1.687 -1.763
H14 2.123 -1.055 -0.808
H15 1.404 -2.624 -0.398
H16 -0.487 0.475 -1.188
H17 0.856 2.951 1.294
H18 -0.698 0.785 1.825
H19 -1.917 2.500 -0.673

# N#CC[C@@H](O)[C@@H](O)CCl

atom x y z
N1 -1.816 2.749 2.077
C2 -1.600 1.677 1.700
C3 -1.229 0.366 1.173
C4 -0.113 0.527 0.138
O5 1.026 1.147 0.696
C6 0.340 -0.832 -0.366
O7 -0.810 -1.464 -0.887
C8 1.419 -0.670 -1.416
Cl9 1.902 -2.279 -2.026
H10 -2.095 -0.112 0.718
H11 -0.878 -0.258 1.995
H12 -0.499 1.105 -0.708
H13 0.782 2.023 1.008
H14 0.749 -1.397 0.480
H15 -0.523 -2.276 -1.316
H16 2.301 -0.197 -1.000
H17 1.046 -0.107 -2.268